# Enthalpies of isomers, computed (gas phase, 298.15 K, ±0.7 kcal/mol)

## C7H8F2N4O3

isomer: ΔH relative to the lowest isomer listed (kcal/mol)
N[C@H](NO)C(F)(F)c1cnncc1C(=O)O: 0.0
CC(=O)N[C@H]1C[C@@]([N+](=O)[O-])(C(F)(F)C#N)N1: 31.8

## C10H10O4S

CS(=O)(=O)c1cccc(C(=O)CC=O)c1: 35.6
Cc1ccc(C(=O)C(=O)S(C)(=O)=O)cc1: 42.6
CS(=O)(=O)C(=O)C(=O)Cc1ccccc1: 45.9
C=C/C=C(/C(=O)S(C)(=O)=O)c1ccco1: 71.7
CS(=O)(=O)CC(=O)c1cccc(C=O)c1: 31.1
CSc1cccc(C(=O)OCC(=O)O)c1: 2.3
COc1ccc(C(=O)C(=O)[S@](C)=O)cc1: 60.3
CSCOC(=O)c1cccc(C(=O)O)c1: 0.0